Electron affinities of radicals (calculated, isolated molecules, 298.15 K, machine-learned potential, ±0.5 kcal/mol)

{"radical": "C[N]C(=O)CC(=O)N=[N+]=[N-]", "anion": "C[N-]C(=O)CC(=O)N=[N+]=[N-]", "electron_affinity_kcal_per_mol": 72.0}
{"radical": "CNC(=O)[CH]C(=O)N=[N+]=[N-]", "anion": "CNC(=O)[CH-]C(=O)N=[N+]=[N-]", "electron_affinity_kcal_per_mol": 72.1}